Vibrations, computed (isolated molecules, harmonic)

CS(=O)(=O)CSC(=O)CS, C4H8O3S3:

Harmonic vibrations (cm^-1): 39, 50, 72, 86, 170, 186, 202, 222, 233, 283, 299, 347, 396, 449, 495, 511, 582, 662, 684, 751, 760, 793, 819, 861, 970, 984, 992, 1090, 1146, 1188, 1227, 1243, 1261, 1356, 1381, 1403, 1453, 1462, 1465, 1754, 2702, 3062, 3078, 3083, 3154, 3154, 3166, 3181
Zero-point energy: 78.5 kcal/mol
Entropy at 298.15 K (vibrations below 60 cm^-1 counted as 60): 462.1 J/(mol K)
Rotational constants (GHz): 1.597, 0.485, 0.461

C[S@@](=O)CC(=O)SCCl, C4H7ClO2S2:

Harmonic vibrations (cm^-1): 34, 42, 70, 81, 160, 216, 239, 262, 284, 316, 359, 416, 490, 550, 677, 684, 704, 725, 770, 850, 885, 952, 990, 1046, 1141, 1188, 1202, 1229, 1265, 1339, 1429, 1442, 1446, 1478, 1728, 3045, 3072, 3107, 3146, 3152, 3161, 3186
Zero-point energy: 69.4 kcal/mol
Entropy at 298.15 K (vibrations below 60 cm^-1 counted as 60): 442.3 J/(mol K)
Rotational constants (GHz): 1.619, 0.613, 0.584

C[S@@](=O)CC(=O)SCS, C4H8O2S3:

Harmonic vibrations (cm^-1): 22, 42, 77, 100, 167, 208, 219, 238, 281, 290, 310, 355, 405, 508, 562, 655, 676, 696, 738, 772, 784, 880, 960, 972, 992, 1063, 1121, 1166, 1201, 1238, 1247, 1335, 1422, 1452, 1458, 1473, 1712, 2714, 3045, 3070, 3092, 3145, 3154, 3161, 3163
Zero-point energy: 74.8 kcal/mol
Entropy at 298.15 K (vibrations below 60 cm^-1 counted as 60): 449.2 J/(mol K)
Rotational constants (GHz): 1.933, 0.495, 0.458

C[S@@](=O)CSC(=O)CC(=O)O, C5H8O4S2:

Harmonic vibrations (cm^-1): 31, 48, 60, 74, 86, 165, 173, 211, 248, 282, 324, 333, 394, 455, 508, 527, 554, 631, 638, 661, 700, 758, 759, 823, 893, 952, 962, 976, 1087, 1115, 1162, 1166, 1228, 1238, 1309, 1338, 1403, 1404, 1447, 1455, 1478, 1747, 1821, 3046, 3064, 3072, 3132, 3146, 3156, 3159, 3766
Zero-point energy: 84.6 kcal/mol
Entropy at 298.15 K (vibrations below 60 cm^-1 counted as 60): 474.9 J/(mol K)
Rotational constants (GHz): 1.599, 0.463, 0.428

C[S@@](=O)CSC(=O)CC(C)(C)C, C8H16O2S2:

Harmonic vibrations (cm^-1): 6, 47, 64, 86, 93, 168, 171, 208, 226, 232, 250, 271, 286, 302, 324, 333, 361, 394, 412, 432, 457, 512, 590, 638, 699, 727, 759, 776, 820, 914, 933, 953, 955, 956, 964, 971, 1036, 1058, 1090, 1117, 1168, 1204, 1236, 1239, 1274, 1318, 1330, 1345, 1399, 1404, 1410, 1434, 1445, 1470, 1474, 1486, 1487, 1490, 1512, 1513, 1520, 1737, 3026, 3031, 3034, 3041, 3047, 3060, 3097, 3103, 3106, 3107, 3111, 3115, 3122, 3142, 3156, 3162
Zero-point energy: 145.7 kcal/mol
Entropy at 298.15 K (vibrations below 60 cm^-1 counted as 60): 513.6 J/(mol K)
Rotational constants (GHz): 1.375, 0.373, 0.364